Relaxed molecules: calculated positions (Å); atoms in the order of the SMILES, hydrogens last

**O=C1NC(=O)[C@@H](F)[C@@H]1[C@H]1CO1**

Angles: O1–C2–N3 125°, O1–C2–C8 128°, N3–C2–C8 107°, C2–N3–C4 115°, N3–C4–O5 126°, N3–C4–C6 106°, O5–C4–C6 127°, C4–C6–F7 110°, C4–C6–C8 105°, F7–C6–C8 113°, C2–C8–C6 104°, C2–C8–C9 115°, C6–C8–C9 112°, C8–C9–C10 125°, C8–C9–O11 115°, C10–C9–O11 60°, C9–C10–O11 59°, C9–O11–C10 61°

C6 [C@@H]: H13, F7, C8 clockwise seen from C4

atom x y z
O1 -0.156 0.516 -2.223
C2 0.068 0.753 -1.066
N3 0.988 1.682 -0.615
C4 1.055 1.815 0.760
O5 1.687 2.635 1.365
C6 0.184 0.702 1.340
F7 -0.618 1.193 2.338
C8 -0.619 0.157 0.159
C9 -0.700 -1.344 0.178
C10 -0.538 -2.202 -0.992
O11 0.538 -2.011 -0.057
H12 1.516 2.264 -1.247
H13 0.837 -0.063 1.764
H14 -1.624 0.585 0.201
H15 -1.258 -1.737 1.022
H16 -0.978 -3.190 -0.966
H17 -0.383 -1.754 -1.961

**CN(/C=C\CF)CCC(=O)O**

Angles: C1–N2–C3 123°, C1–N2–C7 117°, C3–N2–C7 119°, N2–C3–C4 131°, C3–C4–C5 129°, C4–C5–F6 112°, N2–C7–C8 114°, C7–C8–C9 112°, C8–C9–O10 125°, C8–C9–O11 112°, O10–C9–O11 123°

C3=C4 Z: N2 and C5 on the same side

atom x y z
C1 0.339 -1.106 -1.384
N2 -0.590 -0.640 -0.381
C3 -1.081 0.638 -0.368
C4 -0.857 1.686 -1.191
C5 0.094 1.788 -2.325
F6 -0.430 1.229 -3.510
C7 -0.693 -1.434 0.823
C8 0.505 -1.288 1.757
C9 0.501 0.040 2.467
O10 -0.486 0.624 2.831
O11 1.744 0.506 2.687
H12 1.373 -0.803 -1.191
H13 0.042 -0.734 -2.361
H14 0.306 -2.195 -1.407
H15 -1.788 0.792 0.438
H16 -1.479 2.550 -1.005
H17 1.037 1.281 -2.141
H18 0.300 2.831 -2.552
H19 -1.598 -1.146 1.355
H20 -0.790 -2.481 0.534
H21 0.466 -2.056 2.532
H22 1.446 -1.416 1.225
H23 1.642 1.336 3.169